Calculated enthalpies of homolysis of Fc1ccncn1 (isolated molecules, 298.15 K, ±1.8 kJ/mol)

bond	radicals formed	enthalpy of homolysis (kJ/mol)
C-F	[F] (fluorine atom) + [c]1ccncn1	527
C-H	Fc1[c]cncn1 + [H] (hydrogen atom)	486
C-H	Fc1c[c]ncn1 + [H] (hydrogen atom)	453
C-H	Fc1ccn[c]n1 + [H] (hydrogen atom)	459